Reaction enthalpies from bond strengths (computed, isolated molecules, 298.15 K, bond dissociation enthalpies in kJ/mol, from a machine-learned potential, ±2 kJ/mol)

O=C(O)Nc1nnno1 + [H][H] (hydrogen) → Nc1nnno1 + O=CO (formic acid): ΔH -14 kJ/mol
  broken: N-C in O=C(O)Nc1nnno1 391, H-H in [H][H] (hydrogen) 435
  formed: N-H in Nc1nnno1 428, C-H in O=CO (formic acid) 412